## Calculated reaction enthalpies from bond strengths (isolated molecules, 298.15 K, bond dissociation enthalpies in kJ/mol, from a machine-learned potential, ±1.8 kJ/mol)

CC(Br)=C=O + hydrogen, [H][H] → O=C=CBr + methane, C; broken C-C in CC(Br)=C=O 382.6, H-H in hydrogen, [H][H] 435.4; formed C-H in O=C=CBr 423.5, C-H in methane, C 438.0; ΔH 818.0 - 861.5 = -43.5 kJ/mol

COC(=O)CSCS + hydrogen chloride, Cl → COC(=O)Cl + CSCS; broken C-C in COC(=O)CSCS 361.8, Cl-H in hydrogen chloride, Cl 431.1; formed C-Cl in COC(=O)Cl 359.7, C-H in CSCS 395.9; ΔH 792.9 - 755.6 = 37.3 kJ/mol